**Computed enthalpies of homolysis of CC(CS)C(F)(F)F (gas phase, 298.15 K, machine-learned potential, ±1.9 kJ/mol)**

bond	radicals formed	enthalpy of homolysis (kJ/mol)
C-S	[CH2]C(C)C(F)(F)F + [SH]	312.4
C-C	C[CH]C(F)(F)F + [CH2]S	348.8
S-H	CC(C[S])C(F)(F)F + [H]	363.1
C-C	[CH3] + FC(F)(F)[CH]CS	378.4
C-H	CC([CH]S)C(F)(F)F + [H]	396.7
C-H	C[C](CS)C(F)(F)F + [H]	408.9
C-C	C[CH]CS + F[C](F)F	410.0
C-H	[CH2]C(CS)C(F)(F)F + [H]	430.6
C-F	CC(CS)[C](F)F + [F]	533.4